Conformers, computed (gas phase, atoms numbered as in the SMILES, hydrogens last, ±0.4 kJ/mol):

C=C[C@@]1(C)C[C@@H](CC(=O)c2cccn2C=O)C[C@@H](S(N)(=O)=O)[C@H]1N:

conformer: shape | relative energy (kJ/mol)
- 1: C1-C2-C3-C4 -120°; C5-C6-C7-C8 -69°; C6-C7-C8-O9 -12°; C7-C8-C10-C11 1°; C13-N14-C15-O16 0°; C2 on C3 equatorial; C4 on C3 axial; C7 on C6 equatorial; S19 on C18 equatorial; N24 on C23 axial | 0.0
- 2: C1-C2-C3-C4 10°; C5-C6-C7-C8 -171°; C6-C7-C8-O9 25°; C7-C8-C10-C11 2°; C13-N14-C15-O16 1°; C2 on C3 equatorial; C4 on C3 axial; C7 on C6 equatorial; S19 on C18 equatorial; N24 on C23 axial; hydrogen bond N24-H···O21 2.20 Å | 1.9
- 3: C1-C2-C3-C4 10°; C5-C6-C7-C8 178°; C6-C7-C8-O9 -102°; C7-C8-C10-C11 8°; C13-N14-C15-O16 2°; C2 on C3 equatorial; C4 on C3 axial; C7 on C6 equatorial; S19 on C18 equatorial; N24 on C23 axial; hydrogen bond N20-H···N24 2.20 Å | 4.6
- 4: C1-C2-C3-C4 11°; C5-C6-C7-C8 -64°; C6-C7-C8-O9 100°; C7-C8-C10-C11 -7°; C13-N14-C15-O16 0°; C2 on C3 equatorial; C4 on C3 axial; C7 on C6 equatorial; S19 on C18 equatorial; N24 on C23 axial; hydrogen bond N24-H···O22 2.10 Å | 6.0
- 5: C1-C2-C3-C4 -123°; C5-C6-C7-C8 -63°; C6-C7-C8-O9 100°; C7-C8-C10-C11 -6°; C13-N14-C15-O16 0°; C2 on C3 equatorial; C4 on C3 axial; C7 on C6 equatorial; S19 on C18 equatorial; N24 on C23 axial | 6.4

C=C[C@@]1(C)C[C@H](CC(=O)c2cccn2C=O)C[C@@H](S(N)(=O)=O)[C@H]1N:

- 1: C1-C2-C3-C4 -127°; C5-C6-C7-C8 -173°; C6-C7-C8-O9 103°; C7-C8-C10-C11 -4°; C13-N14-C15-O16 0°; hydrogen bond N24-H···O22 2.23 Å | 0.0
- 2: C1-C2-C3-C4 13°; C5-C6-C7-C8 -63°; C6-C7-C8-O9 -3°; C7-C8-C10-C11 2°; C13-N14-C15-O16 0°; C2 on C3 axial; C4 on C3 equatorial; C7 on C6 equatorial; S19 on C18 axial; N24 on C23 equatorial; hydrogen bond N24-H···O22 2.26 Å | 5.1
- 3: C1-C2-C3-C4 -121°; C5-C6-C7-C8 70°; C6-C7-C8-O9 10°; C7-C8-C10-C11 -2°; C13-N14-C15-O16 -1°; hydrogen bond N24-H···O21 2.28 Å | 6.1
- 4: C1-C2-C3-C4 106°; C5-C6-C7-C8 156°; C6-C7-C8-O9 -6°; C7-C8-C10-C11 2°; C13-N14-C15-O16 1°; C2 on C3 equatorial; C4 on C3 axial; C7 on C6 axial; S19 on C18 equatorial; N24 on C23 axial; hydrogen bond N24-H···O21 2.11 Å | 10.3

C=C[C@@]1(C)CC[C@H]2CCN[C@H]2C1:

- 1: C1-C2-C3-C4 -2°; C2 on C3 axial; C4 on C3 equatorial; C8 on C7 equatorial; N10 on C11 axial | 0.0
- 2: C1-C2-C3-C4 1°; C2 on C3 equatorial; C4 on C3 axial; C8 on C7 axial; N10 on C11 equatorial | 0.7
- 3: C1-C2-C3-C4 121°; C2 on C3 equatorial; C4 on C3 axial; C8 on C7 axial; N10 on C11 equatorial | 1.6
- 4: C1-C2-C3-C4 -120°; C2 on C3 equatorial; C4 on C3 axial; C8 on C7 axial; N10 on C11 equatorial | 1.7
- 5: C1-C2-C3-C4 3° | 8.4